Computed heats of reaction (gas phase, 298.15 K, ±0.8 kcal/mol)

| reaction | ΔH (kcal/mol) | ΔG (kcal/mol) | log10 K |
| --- | --- | --- | --- |
| Cc1cccc2ccc(C=O)cc12 + C -> C=O + Cc1ccc2cccc(C)c2c1 | 13.0 | 11.3 | -8.3 |
| Cc1cccc2ccc(C=O)cc12 + ClCl -> O=Cc1ccc2cccc(CCl)c2c1 + Cl | -25.6 | -25.2 | 18.4 |
| Cc1cccc2ccc(C=O)cc12 + O[N+](=O)[O-] -> Cc1ccc([N+](=O)[O-])c2ccc(C=O)cc12 + O | -26.0 | -24.6 | 18.0 |
| Cc1cccc2ccc(C=O)cc12 + NO -> Cc1cccc2ccc(C=NO)cc12 + O | -12.5 | -11.2 | 8.2 |